**Calculated conformers of CC(=O)O[C@@H](C)CCN(C)C (isolated molecules, atoms numbered as in the SMILES, hydrogens last, ±0.4 kJ/mol)**

conformer  shape                                                                                       energy above the lowest (kJ/mol)
1          C1-C2-O4-C5 178°; C2-O4-C5-C6 83°; O4-C5-C7-C8 58°; C5-C7-C8-N9 53°; C7-C8-N9-C10 -170°     0.0
2          C1-C2-O4-C5 178°; C2-O4-C5-C6 82°; O4-C5-C7-C8 -179°; C5-C7-C8-N9 -50°; C7-C8-N9-C10 172°   1.5
3          C1-C2-O4-C5 179°; C2-O4-C5-C6 82°; O4-C5-C7-C8 64°; C5-C7-C8-N9 -175°; C7-C8-N9-C10 170°    2.8
4          C1-C2-O4-C5 179°; C2-O4-C5-C6 137°; O4-C5-C7-C8 65°; C5-C7-C8-N9 171°; C7-C8-N9-C10 -169°   4.6
5          C1-C2-O4-C5 -179°; C2-O4-C5-C6 81°; O4-C5-C7-C8 174°; C5-C7-C8-N9 -167°; C7-C8-N9-C10 171°  6.1